Computed enthalpies of isomers (gas phase, 298.15 K)

C5H5FN2O4 (±0.02 eV)

| isomer | enthalpy above the lowest of these (eV) |
| --- | --- |
| O=C(O)OCCc1nnc(F)o1 | 0.000 |
| O=C(Cc1onnc1F)OCO | 1.529 |

C8H12O3S (±0.01 eV)

| isomer | enthalpy above the lowest of these (eV) |
| --- | --- |
| CC(=O)[C@@H]1C[C@H]1/C=C/S(C)(=O)=O | 0.000 |
| CC(=O)[C@@H]1C[C@@H]1/C=C/S(C)(=O)=O | 0.084 |
| CC(=O)[C@@H]1C[C@H]1/C=C\S(C)(=O)=O | 0.127 |
| CC(=O)[C@@H]1C[C@@H]1/C=C\S(C)(=O)=O | 0.127 |

C10H10O3 (±0.01 eV)

| isomer | enthalpy above the lowest of these (eV) |
| --- | --- |
| C=C/C=C(\OC(C)=O)C(=O)C#CC | 0.000 |
| C=C/C=C(/OC(C)=O)C(=O)C#CC | 0.145 |

C6H11NO4S (±0.01 eV)

| isomer | enthalpy above the lowest of these (eV) |
| --- | --- |
| C/N=C(\CCC(=O)O)S(C)(=O)=O | 0.000 |
| C/N=C(/CCC(=O)O)S(C)(=O)=O | 0.090 |

C13H18N6O2 (±0.04 eV)

| isomer | enthalpy above the lowest of these (eV) |
| --- | --- |
| CC(=O)N(C)c1cc(CC(=O)c2n[nH]nc2C(C)C)n[nH]1 | 0.000 |
| CO[C@@H]1CC[C@@H](Cc2nn[nH]n2)[C@@H]1[C@@H](O)c1cccnn1 | 1.807 |
| CN(C)c1ccc(C(=O)Nc2nnon2)nc1C(C)(C)C | 1.744 |
| c1n[nH]nc1OC[C@@H]1CO[C@H]2CCc3[nH]nnc3C[C@@H]2C1 | 1.393 |

C8H12O4 (±0.01 eV)

| isomer | enthalpy above the lowest of these (eV) |
| --- | --- |
| COC(=O)[C@@H](C=O)/C=C\CCO | 0.016 |
| COC(=O)[C@@H](C=O)/C=C/CCO | 0.000 |

C14H27N2O2P (±0.013 eV)

| isomer | enthalpy above the lowest of these (eV) |
| --- | --- |
| CCO[C@@H]1CC[C@@H]2[C@@H](C1)C[C@]2(/C=N/OP(C)C)CN | 0.263 |
| CCO[C@@H]1CC[C@@H]2[C@H](C1)C[C@]2(/C=N/OP(C)C)CN | 0.099 |
| CCO[C@@H]1CC[C@H]2[C@@H](C1)C[C@@]2(/C=N/OP(C)C)CN | 0.143 |
| CCO[C@@H]1CC[C@@H]2[C@H](C1)C[C@@]2(/C=N/OP(C)C)CN | 0.000 |

C14H21NO3S2 (±0.013 eV)

| isomer | enthalpy above the lowest of these (eV) |
| --- | --- |
| CS(=O)(=O)[C@@H](CCCc1ccccn1)[C@]1(S)CCCO1 | 0.091 |
| CS(=O)(=O)[C@@H](CCCc1ccccn1)[C@@]1(S)CCCO1 | 0.000 |